Conformers (computed, isolated molecules, atoms numbered as in the SMILES, hydrogens last, from a machine-learned potential, ±0.4 kJ/mol)

**C1C[C@H]2CCN(C[C@H]3NCC[C@H]4CSCC[C@H]43)CC[C@H]2C1**

| conformer | shape | ΔE (kJ/mol) |
| --- | --- | --- |
| 1 | C5-N6-C7-C8 -74°; N6-C7-C8-N9 -176°; C7 on C8 equatorial; C13 on C12 equatorial; C16 on C17 axial; C11 on C12 axial; C8 on C17 equatorial | 0.00 |
| 2 | C5-N6-C7-C8 77°; N6-C7-C8-N9 61°; C7 on C8 equatorial; C13 on C12 equatorial; C16 on C17 axial; C11 on C12 axial; C8 on C17 equatorial | 0.41 |
| 3 | C5-N6-C7-C8 165°; N6-C7-C8-N9 -173°; C7 on C8 equatorial; C13 on C12 equatorial; C16 on C17 axial; C11 on C12 axial; C8 on C17 equatorial | 4.85 |
| 4 | C5-N6-C7-C8 167°; N6-C7-C8-N9 98°; C7 on C8 equatorial; C13 on C12 equatorial; C16 on C17 axial; C11 on C12 axial; C8 on C17 equatorial | 13.74 |

**C1C[C@H]2CCN(C[C@H]3NCC[C@H]4CSCC[C@H]43)CC[C@@H]2C1**

| conformer | shape | ΔE (kJ/mol) |
| --- | --- | --- |
| 1 | C5-N6-C7-C8 161°; N6-C7-C8-N9 -171° | 0.00 |
| 2 | C5-N6-C7-C8 79°; N6-C7-C8-N9 62° | 0.64 |
| 3 | C5-N6-C7-C8 76°; N6-C7-C8-N9 53°; C7 on C8 axial; C13 on C12 axial; C16 on C17 equatorial; C11 on C12 equatorial; C8 on C17 axial | 1.17 |
| 4 | C5-N6-C7-C8 160°; N6-C7-C8-N9 -177° | 4.80 |
| 5 | C5-N6-C7-C8 131°; N6-C7-C8-N9 55° | 10.07 |

**C1C[C@H]2CCN(C[C@H]3NCC[C@H]4CSCC[C@@H]43)CC[C@@H]2C1**

| conformer | shape | ΔE (kJ/mol) |
| --- | --- | --- |
| 1 | C5-N6-C7-C8 100°; N6-C7-C8-N9 -64°; C7 on C8 equatorial; C13 on C12 equatorial; C16 on C17 equatorial; C11 on C12 equatorial; C8 on C17 equatorial | 0.00 |
| 2 | C5-N6-C7-C8 -145°; N6-C7-C8-N9 -76°; C7 on C8 equatorial; C13 on C12 equatorial; C16 on C17 equatorial; C11 on C12 equatorial; C8 on C17 equatorial | 0.06 |
| 3 | C5-N6-C7-C8 -171°; N6-C7-C8-N9 32°; C7 on C8 equatorial; C13 on C12 equatorial; C16 on C17 equatorial; C11 on C12 equatorial; C8 on C17 equatorial | 6.10 |
| 4 | C5-N6-C7-C8 -66°; N6-C7-C8-N9 165°; C7 on C8 equatorial; C13 on C12 equatorial; C16 on C17 equatorial; C11 on C12 equatorial; C8 on C17 equatorial | 7.17 |
| 5 | C5-N6-C7-C8 162°; N6-C7-C8-N9 158°; C7 on C8 equatorial; C13 on C12 equatorial; C16 on C17 equatorial; C11 on C12 equatorial; C8 on C17 equatorial | 7.34 |

**CC(=O)N(C(C)=O)[C@H]1CC[C@H](Oc2c(S)ccc3nncnc23)S1**

| conformer | shape | ΔE (kJ/mol) |
| --- | --- | --- |
| 1 | C1-C2-N4-C5 -160°; C2-N4-C5-C6 2°; C2-N4-C8-C9 133°; C10-C11-O12-C13 139°; C11-O12-C13-C14 119° | 0.00 |
| 2 | C1-C2-N4-C5 -164°; C2-N4-C5-C6 16°; C2-N4-C8-C9 -71°; C10-C11-O12-C13 -169°; C11-O12-C13-C14 123° | 6.20 |
| 3 | C1-C2-N4-C5 22°; C2-N4-C5-C6 24°; C2-N4-C8-C9 -60°; C10-C11-O12-C13 -166°; C11-O12-C13-C14 -85° | 6.31 |
| 4 | C1-C2-N4-C5 159°; C2-N4-C5-C6 -16°; C2-N4-C8-C9 -49°; C10-C11-O12-C13 46°; C11-O12-C13-C14 -133° | 13.07 |